# Conformers of CC(=O)/C=C/[C@H](O)[N+](=O)[O-] (computed, isolated molecules, atoms numbered as in the SMILES, hydrogens last, ±0.004 eV)

conformer	shape	energy above the lowest (eV)
1	C1-C2-C4-C5 1°; C4-C5-C6-O7 -6°; C5-C6-O7-H17 -78°; C5-C6-N8-O9 -75°	0.000
2	C1-C2-C4-C5 -178°; C4-C5-C6-O7 -5°; C5-C6-O7-H17 -82°; C5-C6-N8-O9 -77°	0.011
3	C1-C2-C4-C5 1°; C4-C5-C6-O7 -128°; C5-C6-O7-H17 -78°; C5-C6-N8-O9 -85°	0.044
4	C1-C2-C4-C5 179°; C4-C5-C6-O7 -128°; C5-C6-O7-H17 -68°; C5-C6-N8-O9 -88°	0.053